# Calculated geometry (isolated molecules, Å, at the energy minimum)

## O/C(=C\F)COC(F)(F)F, C4H4F4O2

14
O/C(=C\F)COC(F)(F)F
O -0.362 -1.071 0.426
C -0.197 0.356 0.342
F 1.390 1.467 -2.792
H 0.167 0.731 1.298
C -1.104 -1.485 1.460
O 2.062 0.275 -0.414
C 0.793 0.635 -0.722
F -1.222 -2.796 1.391
H 2.629 0.470 -1.167
F -0.560 -1.171 2.642
H -0.554 1.503 -2.151
C 0.442 1.211 -1.868
H -1.152 0.820 0.101
F -2.332 -0.948 1.454

Rotational constants (GHz): 3.251, 0.567, 0.542

## COC(=O)COc1nc(C(N)=O)c(O)[nH]1, C7H9N3O5

24
COC(=O)COc1nc(C(N)=O)c(O)[nH]1
H -4.192 1.884 -0.017
C -3.326 2.206 0.555
N 1.985 -0.224 2.607
O -2.182 2.322 -0.302
O 2.709 -2.321 2.099
C 1.568 -1.148 0.451
C 0.584 -0.459 -1.296
H 2.570 -3.372 0.550
C 1.657 -2.162 -0.458
N 0.878 -0.061 -0.101
O 2.214 -3.361 -0.367
H -3.129 1.486 1.344
O -2.361 0.121 -0.738
H -0.961 1.964 -2.678
N 1.027 -1.720 -1.590
H 0.869 -2.230 -2.440
H 0.113 2.026 -1.262
C -1.814 1.177 -0.887
C -0.626 1.429 -1.793
O -0.069 0.215 -2.253
H 1.494 0.592 2.294
C 2.128 -1.276 1.776
H -3.483 3.196 0.966
H 2.347 -0.285 3.539

Rotational constants (GHz): 1.040, 0.353, 0.291